Torsional energies, computed (gas phase, the rest relaxed at each angle, atoms numbered as in the SMILES, hydrogens last, from a machine-learned potential, ±0.1 kcal/mol):

**Cc1ccc([C@@H]2C[N@@]2[C@@H]2CO2)cc1**

C7-N8-C9-C10 angle (degrees): torsional energy (kcal/mol)
-120: 2.9
-60: 5.3
0: 4.0
60: 6.2
120: 0.0
180: 4.3

**CCC[N+](=O)[O-]**

C1-C2-C3-N4 angle (degrees): torsional energy (kcal/mol)
-120: 3.7
-60: 0.0
0: 4.3
60: 0.0
120: 3.7
180: 0.4

**COC[C@@H]1CO1**

C1-O2-C3-C4 angle (degrees): torsional energy (kcal/mol)
-120: 2.0
-60: 1.7
0: 5.9
60: 0.8
120: 2.3
180: 0.0